# Computed bond lengths and angles of C[C@H]1C[C@H](O)C(=O)O1 (isolated molecules, atoms numbered as in the SMILES, hydrogens last)

| bond | length (Å) |
| --- | --- |
| C1-C2 | 1.512 |
| C2-C3 | 1.532 |
| C3-C4 | 1.515 |
| C4-O5 | 1.401 |
| C4-C6 | 1.519 |
| C6=O7 | 1.198 |
| C6-O8 | 1.343 |
| O8-C2 | 1.454 |

| angle | value (degrees) |
| --- | --- |
| C1-C2-C3 | 114.4 |
| C1-C2-O8 | 109.2 |
| C3-C2-O8 | 104.8 |
| C2-C3-C4 | 102.2 |
| C3-C4-O5 | 113.8 |
| C3-C4-C6 | 102.0 |
| O5-C4-C6 | 111.5 |
| C4-C6-O7 | 125.7 |
| C4-C6-O8 | 110.0 |
| O7-C6-O8 | 124.2 |
| C6-O8-C2 | 110.3 |